**Enthalpies of isomers of C5H7Br (calculated, gas phase, 298.15 K, ±0.007 eV)**

isomer	ΔH relative to the lowest isomer listed (eV)
C=CC/C=C\Br	0.000
C=CC/C=C/Br	0.020